**Electron affinities of radicals, calculated (gas phase, 298.15 K, from a machine-learned potential, ±2 kJ/mol)**

| radical | anion | electron affinity (kJ/mol) |
| --- | --- | --- |
| C#CC1C[CH]C(=O)C(C(C)(C)C)C1 | C#CC1C[CH-]C(=O)C(C(C)(C)C)C1 | 174.1 |
| C#CC1CCC(=O)[C](C(C)(C)C)C1 | C#CC1CCC(=O)[C-](C(C)(C)C)C1 | 177.9 |
| C#CC1C[CH]C(=O)C(C(=O)OC)C1 | C#CC1C[CH-]C(=O)C(C(=O)OC)C1 | 201.8 |
| C#CC1C[CH]C(=O)C(C(C)=O)C1 | C#CC1C[CH-]C(=O)C(C(C)=O)C1 | 214.0 |
| C#CC1CCC(=O)C(C([CH2])=O)C1 | C#CC1CCC(=O)C(C([CH2-])=O)C1 | 232.9 |
| C#CC1CCC(=O)[C](C(=O)OC)C1 | C#CC1CCC(=O)[C-](C(=O)OC)C1 | 256.0 |
| C#CC1CCC(=O)[C](C(C)=O)C1 | C#CC1CCC(=O)[C-](C(C)=O)C1 | 269.4 |
| [C]#CC1CCC(=O)C(C(C)(C)C)C1 | [C-]#CC1CCC(=O)C(C(C)(C)C)C1 | 319.3 |
| [C]#CC1CCC(=O)C(C(=O)OC)C1 | [C-]#CC1CCC(=O)C(C(=O)OC)C1 | 328.8 |
| [C]#CC1CCC(=O)C(C(C)=O)C1 | [C-]#CC1CCC(=O)C(C(C)=O)C1 | 333.1 |